# Computed reaction enthalpies from bond strengths (gas phase, 298.15 K, bond dissociation enthalpies in kJ/mol, ±3 kJ/mol)

C=C(c1ccc([N+](=O)[O-])cc1)C1CC1 + ClCl (chlorine) → Cl (hydrogen chloride) + C=C(c1ccc([N+](=O)[O-])cc1Cl)C1CC1; broken H-C in C=C(c1ccc([N+](=O)[O-])cc1)C1CC1 473.6, Cl-Cl in ClCl (chlorine) 242.0; formed H-Cl in Cl (hydrogen chloride) 431.1, C-Cl in C=C(c1ccc([N+](=O)[O-])cc1Cl)C1CC1 393.0; ΔH 715.6 - 824.1 = -108.5 kJ/mol

CC(C)(C)c1csc(-c2ccccc2)n1 + [H][H] (hydrogen) → CC(C)(C)c1cscn1 + c1ccccc1 (benzene); broken C-C in CC(C)(C)c1csc(-c2ccccc2)n1 498.3, H-H in [H][H] (hydrogen) 435.4; formed C-H in CC(C)(C)c1cscn1 464.5, C-H in c1ccccc1 (benzene) 471.0; ΔH 933.7 - 935.5 = -1.8 kJ/mol

C=CCC(CC#N)=NO + Cl (hydrogen chloride) → C=CC(Cl)C(CC#N)=NO + [H][H] (hydrogen); broken C-H in C=CCC(CC#N)=NO 355.7, Cl-H in Cl (hydrogen chloride) 431.1; formed C-Cl in C=CC(Cl)C(CC#N)=NO 277.7, H-H in [H][H] (hydrogen) 435.4; ΔH 786.8 - 713.1 = 73.7 kJ/mol